Computed reaction enthalpies from bond strengths (gas phase, 298.15 K, bond dissociation enthalpies in kcal/mol, ±0.6 kcal/mol)

C#Cc1c[nH]c2cc(C(C)C)ccc12 + O -> C#CO + CC(C)c1ccc2cc[nH]c2c1: ΔH 24.7 kcal/mol
  broken: C-C in C#Cc1c[nH]c2cc(C(C)C)ccc12 148.3, O-H in O 118.6
  formed: C-O in C#CO 122.4, C-H in CC(C)c1ccc2cc[nH]c2c1 119.8